Bond lengths and angles (computed, gas phase, atoms numbered as in the SMILES, hydrogens last):

C=CCC(=O)O/N=C/O:

bond: length (Å)
C1=C2: 1.331
C2-C3: 1.495
C3-C4: 1.510
C4=O5: 1.193
C4-O6: 1.367
O6-N7: 1.417
N7=C8: 1.271
C8-O9: 1.337

angle: value (degrees)
C1-C2-C3: 123.3
C2-C3-C4: 112.1
C3-C4-O5: 126.6
C3-C4-O6: 108.3
O5-C4-O6: 125.1
C4-O6-N7: 112.2
O6-N7-C8: 108.0
N7-C8-O9: 120.3

C=CCC(=O)O/N=C\O:

bond: length (Å)
C1=C2: 1.330
C2-C3: 1.495
C3-C4: 1.506
C4=O5: 1.195
C4-O6: 1.375
O6-N7: 1.424
N7=C8: 1.278
C8-O9: 1.330

angle: value (degrees)
C1-C2-C3: 123.3
C2-C3-C4: 111.2
C3-C4-O5: 126.0
C3-C4-O6: 117.3
O5-C4-O6: 116.7
C4-O6-N7: 114.5
O6-N7-C8: 107.2
N7-C8-O9: 127.3